**Dissociation curves, computed (isolated molecules, molecules kept rigid in the shapes that they have in contact, zero with the same shapes far apart, ±0.1 kcal/mol)**

O=C1NC[C@@H]1Br and ethanol (CCO), O···H:

{"distance_angstrom": 1.55, "energy_kcal_per_mol": -4.8}
{"distance_angstrom": 1.75, "energy_kcal_per_mol": -9.3}
{"distance_angstrom": 1.95, "energy_kcal_per_mol": -10.3}
{"distance_angstrom": 2.15, "energy_kcal_per_mol": -9.7}
{"distance_angstrom": 2.35, "energy_kcal_per_mol": -8.6}
{"distance_angstrom": 2.65, "energy_kcal_per_mol": -6.6}
{"distance_angstrom": 2.95, "energy_kcal_per_mol": -5.0}
{"distance_angstrom": 3.45, "energy_kcal_per_mol": -3.0}
{"distance_angstrom": 3.95, "energy_kcal_per_mol": -1.9}
{"distance_angstrom": 4.95, "energy_kcal_per_mol": -0.8}
{"distance_angstrom": 5.95, "energy_kcal_per_mol": -0.4}
{"distance_angstrom": 7.95, "energy_kcal_per_mol": -0.2}

O=C(C[SiH3])CCl and chlorobenzene (Clc1ccccc1), Si···C:

{"distance_angstrom": 3.43, "energy_kcal_per_mol": -3.1}
{"distance_angstrom": 3.63, "energy_kcal_per_mol": -5.0}
{"distance_angstrom": 3.83, "energy_kcal_per_mol": -5.4}
{"distance_angstrom": 4.03, "energy_kcal_per_mol": -5.1}
{"distance_angstrom": 4.23, "energy_kcal_per_mol": -4.6}
{"distance_angstrom": 4.53, "energy_kcal_per_mol": -3.6}
{"distance_angstrom": 4.83, "energy_kcal_per_mol": -2.8}
{"distance_angstrom": 5.33, "energy_kcal_per_mol": -1.8}
{"distance_angstrom": 5.83, "energy_kcal_per_mol": -1.2}
{"distance_angstrom": 6.83, "energy_kcal_per_mol": -0.5}
{"distance_angstrom": 7.83, "energy_kcal_per_mol": -0.3}
{"distance_angstrom": 9.83, "energy_kcal_per_mol": -0.1}

CO[SiH2]C#N and 2-pyridone (O=c1cccc[nH]1), Si···O:

{"distance_angstrom": 2.66, "energy_kcal_per_mol": -7.0}
{"distance_angstrom": 2.86, "energy_kcal_per_mol": -11.0}
{"distance_angstrom": 3.06, "energy_kcal_per_mol": -11.9}
{"distance_angstrom": 3.26, "energy_kcal_per_mol": -11.3}
{"distance_angstrom": 3.46, "energy_kcal_per_mol": -10.2}
{"distance_angstrom": 3.76, "energy_kcal_per_mol": -8.3}
{"distance_angstrom": 4.06, "energy_kcal_per_mol": -6.6}
{"distance_angstrom": 4.56, "energy_kcal_per_mol": -4.5}
{"distance_angstrom": 5.06, "energy_kcal_per_mol": -3.1}
{"distance_angstrom": 6.06, "energy_kcal_per_mol": -1.6}
{"distance_angstrom": 7.06, "energy_kcal_per_mol": -0.9}
{"distance_angstrom": 9.06, "energy_kcal_per_mol": -0.4}

O=CC(=O)S and c1cnc[nH]1, S···N:

{"distance_angstrom": 2.91, "energy_kcal_per_mol": -3.9}
{"distance_angstrom": 3.11, "energy_kcal_per_mol": -8.2}
{"distance_angstrom": 3.31, "energy_kcal_per_mol": -9.2}
{"distance_angstrom": 3.51, "energy_kcal_per_mol": -8.7}
{"distance_angstrom": 3.71, "energy_kcal_per_mol": -7.6}
{"distance_angstrom": 4.01, "energy_kcal_per_mol": -5.8}
{"distance_angstrom": 4.31, "energy_kcal_per_mol": -4.3}
{"distance_angstrom": 4.81, "energy_kcal_per_mol": -2.6}
{"distance_angstrom": 5.31, "energy_kcal_per_mol": -1.6}
{"distance_angstrom": 6.31, "energy_kcal_per_mol": -0.7}
{"distance_angstrom": 7.31, "energy_kcal_per_mol": -0.4}
{"distance_angstrom": 9.31, "energy_kcal_per_mol": -0.1}

C[P@@H]C(C)=O and acetaldehyde (CC=O), O···C:

{"distance_angstrom": 2.58, "energy_kcal_per_mol": -3.4}
{"distance_angstrom": 2.78, "energy_kcal_per_mol": -5.6}
{"distance_angstrom": 2.98, "energy_kcal_per_mol": -6.1}
{"distance_angstrom": 3.18, "energy_kcal_per_mol": -5.8}
{"distance_angstrom": 3.38, "energy_kcal_per_mol": -5.2}
{"distance_angstrom": 3.68, "energy_kcal_per_mol": -4.1}
{"distance_angstrom": 3.98, "energy_kcal_per_mol": -3.2}
{"distance_angstrom": 4.48, "energy_kcal_per_mol": -2.1}
{"distance_angstrom": 4.98, "energy_kcal_per_mol": -1.4}
{"distance_angstrom": 5.98, "energy_kcal_per_mol": -0.7}
{"distance_angstrom": 6.98, "energy_kcal_per_mol": -0.4}
{"distance_angstrom": 8.98, "energy_kcal_per_mol": -0.2}

trimethylamine (CN(C)C) and thiophene (c1ccsc1), C···S:

{"distance_angstrom": 3.66, "energy_kcal_per_mol": -1.6}
{"distance_angstrom": 3.86, "energy_kcal_per_mol": -3.3}
{"distance_angstrom": 4.06, "energy_kcal_per_mol": -3.7}
{"distance_angstrom": 4.26, "energy_kcal_per_mol": -3.5}
{"distance_angstrom": 4.46, "energy_kcal_per_mol": -3.1}
{"distance_angstrom": 4.76, "energy_kcal_per_mol": -2.3}
{"distance_angstrom": 5.06, "energy_kcal_per_mol": -1.7}
{"distance_angstrom": 5.56, "energy_kcal_per_mol": -1.0}
{"distance_angstrom": 6.06, "energy_kcal_per_mol": -0.6}
{"distance_angstrom": 7.06, "energy_kcal_per_mol": -0.3}
{"distance_angstrom": 8.06, "energy_kcal_per_mol": -0.1}
{"distance_angstrom": 10.06, "energy_kcal_per_mol": 0.0}